## Calculated electron affinities of radicals (isolated molecules, 298.15 K, from a machine-learned potential, ±0.5 kcal/mol)

{"radical": "C1C[N]C2NCCCC2OC1", "anion": "C1C[N-]C2NCCCC2OC1", "electron_affinity_kcal_per_mol": 27.2}
{"radical": "C1C[N]C2COCNCC2C1", "anion": "C1C[N-]C2COCNCC2C1", "electron_affinity_kcal_per_mol": 27.3}
{"radical": "C1CNC2[N]CCCC2OC1", "anion": "C1CNC2[N-]CCCC2OC1", "electron_affinity_kcal_per_mol": 27.9}
{"radical": "C1CNC2COC[N]CC2C1", "anion": "C1CNC2COC[N-]CC2C1", "electron_affinity_kcal_per_mol": 29.8}